Hydrolysis of the C(=O)-O bond with O by substituent (computed, isolated molecules, 298.15 K, machine-learned potential, ±3 kJ/mol)

substituent	molecule	product	reaction enthalpy (kJ/mol)
cyclopropyl	O=C(NCCl)OCC1CC1	O=C(O)NCCl + OCC1CC1	18.0
cyano	N#CCOC(=O)NCCl	N#CCO + O=C(O)NCCl	7.3
aminomethyl	NCCOC(=O)NCCl	NCCO + O=C(O)NCCl	9.8
trifluoromethyl	O=C(NCCl)OCC(F)(F)F	O=C(O)NCCl + OCC(F)(F)F	0.3
tert-butyl	CC(C)(C)COC(=O)NCCl	CC(C)(C)CO + O=C(O)NCCl	19.5
acetamido	CC(=O)NCOC(=O)NCCl	CC(=O)NCO + O=C(O)NCCl	12.1
fluoro	O=C(NCCl)OCF	O=C(O)NCCl + OCF	-0.3
ethynyl	C#CCOC(=O)NCCl	C#CCO + O=C(O)NCCl	11.1